**Computed conformers of C[C@](CO)(CC#N)[C@@]1(O)CCNC1 (isolated molecules, atoms numbered as in the SMILES, hydrogens last, machine-learned potential, ±0.1 kcal/mol)**

conformer: shape, relative energy (kcal/mol)
1: C1-C2-C3-O4 174°; C2-C3-O4-H19 -77°; C1-C2-C5-C6 48°; C1-C2-C8-O9 50°; C2-C8-O9-H22 -63°; hydrogen bond O4-H···N12 1.99 Å, 0.00
2: C1-C2-C3-O4 46°; C2-C3-O4-H19 55°; C1-C2-C5-C6 163°; C1-C2-C8-O9 -70°; C2-C8-O9-H22 -167°; hydrogen bond O4-H···O9 1.94 Å; hydrogen bond O9-H···N12 2.14 Å, 0.52
3: C1-C2-C3-O4 -172°; C2-C3-O4-H19 171°; C1-C2-C5-C6 58°; C1-C2-C8-O9 -63°; C2-C8-O9-H22 -169°; hydrogen bond O9-H···N12 2.21 Å, 0.87
4: C1-C2-C3-O4 -178°; C2-C3-O4-H19 160°; C1-C2-C5-C6 57°; C1-C2-C8-O9 51°; C2-C8-O9-H22 -168°; hydrogen bond O9-H···N12 2.20 Å, 0.89
5: C1-C2-C3-O4 -59°; C2-C3-O4-H19 -161°; C1-C2-C5-C6 168°; C1-C2-C8-O9 62°; C2-C8-O9-H22 -167°; hydrogen bond O9-H···N12 2.20 Å, 1.42